Computed proton affinities of OCCC1NCCN1 (isolated molecules, 298.15 K, ±1.9 kJ/mol)

ion formed	atom	proton affinity (kJ/mol)
OCCC1NCC[NH2+]1	N	978